Conformers (computed, isolated molecules, atoms numbered as in the SMILES, hydrogens last, from a machine-learned potential, ±0.4 kJ/mol)

**Cc1ccc(CC(=O)OP(=O)(O)O)cc1**

conformer	shape	ΔE (kJ/mol)
1	C4-C5-C6-C7 -91°; C5-C6-C7-O8 -103°; C6-C7-O9-P10 -165°; C7-O9-P10-O11 -170°; O9-P10-O12-H23 94°; hydrogen bond O13-H···O8 1.88 Å	0.00
2	C4-C5-C6-C7 -92°; C5-C6-C7-O8 -99°; C6-C7-O9-P10 178°; C7-O9-P10-O11 166°; O9-P10-O12-H23 -107°; hydrogen bond O13-H···O8 1.89 Å	1.81
3	C4-C5-C6-C7 81°; C5-C6-C7-O8 -103°; C6-C7-O9-P10 172°; C7-O9-P10-O11 -81°; O9-P10-O12-H23 116°; hydrogen bond O13-H···O8 1.97 Å	2.32
4	C4-C5-C6-C7 93°; C5-C6-C7-O8 -103°; C6-C7-O9-P10 172°; C7-O9-P10-O11 -82°; O9-P10-O12-H23 115°; hydrogen bond O13-H···O8 1.98 Å	2.34
5	C4-C5-C6-C7 -92°; C5-C6-C7-O8 0°; C6-C7-O9-P10 -172°; C7-O9-P10-O11 -167°; O9-P10-O12-H23 107°; hydrogen bond O13-H···O8 1.88 Å	3.41

**NCC(=O)OP(=O)(O)O**

conformer	shape	ΔE (kJ/mol)
1	H10-N1-C2-C3 59°; N1-C2-C3-O4 1°; C2-C3-O5-P6 -168°; C3-O5-P6-O7 78°; O5-P6-O8-H14 -114°; hydrogen bond O9-H···O4 2.02 Å	0.00
2	H10-N1-C2-C3 58°; N1-C2-C3-O4 -1°; C2-C3-O5-P6 172°; C3-O5-P6-O7 167°; O5-P6-O8-H14 -107°; hydrogen bond O9-H···O4 1.89 Å	0.38
3	H10-N1-C2-C3 -73°; N1-C2-C3-O4 123°; C2-C3-O5-P6 -17°; C3-O5-P6-O7 -44°; O5-P6-O8-H14 -55°; hydrogen bond O8-H···N1 1.81 Å	2.49
4	H10-N1-C2-C3 -79°; N1-C2-C3-O4 121°; C2-C3-O5-P6 -11°; C3-O5-P6-O7 -44°; O5-P6-O8-H14 -60°; hydrogen bond O8-H···N1 1.85 Å	5.77
5	H10-N1-C2-C3 165°; N1-C2-C3-O4 -16°; C2-C3-O5-P6 170°; C3-O5-P6-O7 169°; O5-P6-O8-H14 -107°; hydrogen bond O9-H···O4 1.90 Å	6.16

**O=C(CC1CCC1)OP(=O)(O)O**

conformer	shape	ΔE (kJ/mol)
1	O1-C2-C3-C4 -5°; C2-C3-C4-C5 -68°; O1-C2-O8-P9 -8°; C2-O8-P9-O10 168°; O8-P9-O11-H22 -107°; hydrogen bond O12-H···O1 1.89 Å	0.00
2	O1-C2-C3-C4 5°; C2-C3-C4-C5 70°; O1-C2-O8-P9 -13°; C2-O8-P9-O10 -79°; O8-P9-O11-H22 114°; hydrogen bond O12-H···O1 1.99 Å	0.13
3	O1-C2-C3-C4 -5°; C2-C3-C4-C5 -74°; O1-C2-O8-P9 -8°; C2-O8-P9-O10 168°; O8-P9-O11-H22 -107°; hydrogen bond O12-H···O1 1.88 Å	2.96
4	O1-C2-C3-C4 -4°; C2-C3-C4-C5 -172°; O1-C2-O8-P9 12°; C2-O8-P9-O10 79°; O8-P9-O11-H22 -116°; hydrogen bond O12-H···O1 1.99 Å	3.02
5	O1-C2-C3-C4 -107°; C2-C3-C4-C5 69°; O1-C2-O8-P9 10°; C2-O8-P9-O10 -168°; O8-P9-O11-H22 40°; hydrogen bond O11-H···O1 1.86 Å	3.63

**O=C(CCCO)OP(=O)(O)O**

conformer	shape	ΔE (kJ/mol)
1	O1-C2-C3-C4 -128°; C2-C3-C4-C5 68°; C3-C4-C5-O6 -63°; C4-C5-O6-H18 157°; O1-C2-O7-P8 20°; hydrogen bond O10-H···O6 1.83 Å; hydrogen bond O11-H···O1 2.00 Å	0.00
2	O1-C2-C3-C4 -70°; C2-C3-C4-C5 -59°; C3-C4-C5-O6 69°; C4-C5-O6-H18 60°; O1-C2-O7-P8 14°; hydrogen bond O10-H···O1 2.02 Å; hydrogen bond O11-H···O6 1.78 Å	0.03
3	O1-C2-C3-C4 134°; C2-C3-C4-C5 -57°; C3-C4-C5-O6 81°; C4-C5-O6-H18 62°; O1-C2-O7-P8 -22°; hydrogen bond O10-H···O1 2.08 Å; hydrogen bond O11-H···O6 1.78 Å	2.22
4	O1-C2-C3-C4 0°; C2-C3-C4-C5 179°; C3-C4-C5-O6 -61°; C4-C5-O6-H18 -180°; O1-C2-O7-P8 8°; hydrogen bond O10-H···O1 1.88 Å	10.41
5	O1-C2-C3-C4 8°; C2-C3-C4-C5 73°; C3-C4-C5-O6 58°; C4-C5-O6-H18 72°; O1-C2-O7-P8 -8°; hydrogen bond O10-H···O1 1.89 Å	10.88

**O=C(CCCl)OP(=O)(O)O**

conformer	shape	ΔE (kJ/mol)
1	O1-C2-C3-C4 -137°; C2-C3-C4-Cl5 60°; O1-C2-O6-P7 11°; C2-O6-P7-O8 -169°; O6-P7-O9-H15 42°; hydrogen bond O9-H···O1 1.90 Å	0.00
2	O1-C2-C3-C4 23°; C2-C3-C4-Cl5 70°; O1-C2-O6-P7 7°; C2-O6-P7-O8 -168°; O6-P7-O9-H15 43°; hydrogen bond O9-H···O1 1.90 Å	1.07
3	O1-C2-C3-C4 0°; C2-C3-C4-Cl5 -180°; O1-C2-O6-P7 -7°; C2-O6-P7-O8 168°; O6-P7-O9-H15 -110°; hydrogen bond O10-H···O1 1.92 Å	1.20
4	O1-C2-C3-C4 28°; C2-C3-C4-Cl5 70°; O1-C2-O6-P7 -7°; C2-O6-P7-O8 167°; O6-P7-O9-H15 -44°; hydrogen bond O9-H···O1 1.90 Å	1.28
5	O1-C2-C3-C4 -130°; C2-C3-C4-Cl5 60°; O1-C2-O6-P7 -5°; C2-O6-P7-O8 167°; O6-P7-O9-H15 -110°; hydrogen bond O10-H···O1 1.91 Å	1.94

**O=C(CF)OP(=O)(O)O**

conformer	shape	ΔE (kJ/mol)
1	O1-C2-C3-F4 3°; O1-C2-O5-P6 12°; C2-O5-P6-O7 78°; O5-P6-O8-H12 -115°; O5-P6-O9-H13 58°; hydrogen bond O9-H···O1 2.06 Å	0.00
2	O1-C2-C3-F4 1°; O1-C2-O5-P6 8°; C2-O5-P6-O7 -167°; O5-P6-O8-H12 107°; O5-P6-O9-H13 44°; hydrogen bond O9-H···O1 1.93 Å	0.23
3	O1-C2-C3-F4 -177°; O1-C2-O5-P6 -11°; C2-O5-P6-O7 -78°; O5-P6-O8-H12 -58°; O5-P6-O9-H13 111°; hydrogen bond O8-H···O1 2.06 Å	2.92
4	O1-C2-C3-F4 -178°; O1-C2-O5-P6 8°; C2-O5-P6-O7 -167°; O5-P6-O8-H12 102°; O5-P6-O9-H13 43°; hydrogen bond O9-H···O1 1.91 Å	4.42
5	O1-C2-C3-F4 0°; O1-C2-O5-P6 0°; C2-O5-P6-O7 180°; O5-P6-O8-H12 -56°; O5-P6-O9-H13 58°; hydrogen bond O8-H···O1 2.22 Å; hydrogen bond O9-H···O1 2.24 Å	7.35